# Acidities (calculated, gas phase, 298.15 K, ±0.5 kcal/mol)

## CN(C)c1ccc(N)s1

| ion formed | atom | deprotonation enthalpy (kcal/mol) |
| --- | --- | --- |
| CN(C)c1ccc([NH-])s1 | N | 362.6 |

## CN(C)c1ccc(O)s1

| ion formed | atom | deprotonation enthalpy (kcal/mol) |
| --- | --- | --- |
| CN(C)c1ccc([O-])s1 | O | 339.0 |

## CN(C)c1ccc(S(C)=O)s1

| ion formed | atom | deprotonation enthalpy (kcal/mol) |
| --- | --- | --- |
| [CH2-]S(=O)c1ccc(N(C)C)s1 | C | 369.3 |

## COC(=O)c1ccc(C(=O)O)s1

| ion formed | atom | deprotonation enthalpy (kcal/mol) |
| --- | --- | --- |
| COC(=O)c1ccc(C(=O)[O-])s1 | O | 331.5 |

## COC(=O)c1ccc(CN)s1

| ion formed | atom | deprotonation enthalpy (kcal/mol) |
| --- | --- | --- |
| COC(=O)c1ccc(C[NH-])s1 | N | 382.9 |